# Conformers (calculated, gas phase, atoms numbered as in the SMILES, hydrogens last, ±0.4 kJ/mol)

## O=C/C=C\[C@@H](O)C1CCC1

conformer: shape | energy above the lowest (kJ/mol)
- 1: O1-C2-C3-C4 -16°; C3-C4-C5-O6 69°; C4-C5-O6-H15 -71°; C4-C5-C7-C8 64°; hydrogen bond O6-H···O1 1.98 Å | 0.0
- 2: O1-C2-C3-C4 -3°; C3-C4-C5-O6 -41°; C4-C5-O6-H15 61°; C4-C5-C7-C8 169°; hydrogen bond O6-H···O1 1.82 Å | 2.7
- 3: O1-C2-C3-C4 178°; C3-C4-C5-O6 134°; C4-C5-O6-H15 -62°; C4-C5-C7-C8 173° | 3.2
- 4: O1-C2-C3-C4 177°; C3-C4-C5-O6 130°; C4-C5-O6-H15 -61°; C4-C5-C7-C8 -172° | 4.2
- 5: O1-C2-C3-C4 178°; C3-C4-C5-O6 131°; C4-C5-O6-H15 -61°; C4-C5-C7-C8 172° | 5.2

## C#CC/C=C/[C@@H]1C[C@@H]1C

- 1: C2-C3-C4-C5 -123°; C4-C5-C6-C7 -148° | 0.0
- 2: C2-C3-C4-C5 -1°; C4-C5-C6-C7 -24° | 0.2
- 3: C2-C3-C4-C5 -121°; C4-C5-C6-C7 -20° | 1.2
- 4: C2-C3-C4-C5 124°; C4-C5-C6-C7 -21° | 2.2
- 5: C2-C3-C4-C5 124°; C4-C5-C6-C7 142° | 8.3

## C#CC/C=C/[C@@H]1C[C@H]1C

- 1: C2-C3-C4-C5 0°; C4-C5-C6-C7 -19° | 0.0
- 2: C2-C3-C4-C5 0°; C4-C5-C6-C7 92° | 1.1
- 3: C2-C3-C4-C5 -122°; C4-C5-C6-C7 -19° | 1.4
- 4: C2-C3-C4-C5 1°; C4-C5-C6-C7 33° | 2.5
- 5: C2-C3-C4-C5 123°; C4-C5-C6-C7 32° | 4.1